**Electron affinities of radicals (computed, gas phase, 298.15 K, ±2 kJ/mol)**

{"radical": "C[N]c1cccc(OC(C)=O)c1", "anion": "C[N-]c1cccc(OC(C)=O)c1", "electron_affinity_kj_per_mol": 187.6}
{"radical": "O=C[CH]NC(=O)Cc1ccncc1", "anion": "O=C[CH-]NC(=O)Cc1ccncc1", "electron_affinity_kj_per_mol": 205.0}
{"radical": "[CH2]C(=O)Oc1cccc(NC)c1", "anion": "[CH2-]C(=O)Oc1cccc(NC)c1", "electron_affinity_kj_per_mol": 205.1}
{"radical": "O=CCNC(=O)[CH]c1ccncc1", "anion": "O=CCNC(=O)[CH-]c1ccncc1", "electron_affinity_kj_per_mol": 236.3}
{"radical": "CS(=O)(=O)[CH]NC(=O)C(CF)[N+](=O)[O-]", "anion": "CS(=O)(=O)[CH-]NC(=O)C(CF)[N+](=O)[O-]", "electron_affinity_kj_per_mol": 244.7}
{"radical": "[CH2]S(=O)(=O)CNC(=O)C(CF)[N+](=O)[O-]", "anion": "[CH2-]S(=O)(=O)CNC(=O)C(CF)[N+](=O)[O-]", "electron_affinity_kj_per_mol": 288.5}
{"radical": "O=CC[N]C(=O)Cc1ccncc1", "anion": "O=CC[N-]C(=O)Cc1ccncc1", "electron_affinity_kj_per_mol": 340.4}
{"radical": "CS(=O)(=O)C[N]C(=O)C(CF)[N+](=O)[O-]", "anion": "CS(=O)(=O)C[N-]C(=O)C(CF)[N+](=O)[O-]", "electron_affinity_kj_per_mol": 421.8}